Relaxed molecules, computed positions (Å). Atoms in the order of the SMILES, hydrogens last

C1: at (1.707, 1.321, -2.258)
C2: at (1.748, 0.680, -1.083)
C3: at (3.059, 0.369, -0.418)
C4: at (0.511, 0.235, -0.400)
C5: at (0.519, -0.879, 0.445)
C6: at (-0.644, -1.313, 1.067)
C7: at (-1.846, -0.638, 0.875)
C8: at (-3.091, -1.091, 1.561)
Cl9: at (-3.215, -0.396, 3.217)
C10: at (-1.859, 0.485, 0.051)
C11: at (-0.699, 0.916, -0.575)
H12: at (0.777, 1.510, -2.773)
H13: at (2.616, 1.653, -2.737)
H14: at (3.254, -0.705, -0.416)
H15: at (3.062, 0.700, 0.620)
H16: at (3.878, 0.854, -0.945)
H17: at (1.438, -1.424, 0.610)
H18: at (-0.616, -2.182, 1.712)
H19: at (-3.982, -0.769, 1.032)
H20: at (-3.113, -2.169, 1.690)
H21: at (-2.780, 1.034, -0.089)
H22: at (-0.725, 1.806, -1.188)

Bonds of each atom but hydrogen, with their lengths:
C1: C2 1.339, H12 1.080, H13 1.080
C2: C1 1.339, C3 1.503, C4 1.481
C3: C2 1.503, H14 1.092, H15 1.090, H16 1.088
C4: C2 1.481, C5 1.398, C11 1.399
C5: C4 1.398, C6 1.388, H17 1.081
C6: C5 1.388, C7 1.392, H18 1.083
C7: C6 1.392, C8 1.492, C10 1.393
C8: C7 1.492, Cl9 1.800, H19 1.085, H20 1.086
Cl9: C8 1.800
C10: C7 1.393, C11 1.387, H21 1.081
C11: C4 1.399, C10 1.387, H22 1.081

Double bond: C1=C2
Aromatic bonds: C4:C5, C4:C11, C5:C6, C6:C7, C7:C10, C10:C11

SMILES: C=C(C)c1ccc(CCl)cc1

---

C1: at (-4.007, 0.204, -1.564)
O2: at (-2.978, 1.169, -1.469)
C3: at (-1.709, 0.700, -1.323)
C4: at (-1.371, -0.645, -1.240)
C5: at (-0.032, -1.007, -1.073)
C6: at (0.971, -0.053, -1.001)
C7: at (2.418, -0.456, -0.863)
O8: at (3.164, 0.385, 0.007)
C9: at (3.103, 0.011, 1.363)
N10: at (1.818, 0.224, 1.973)
C11: at (0.885, -0.775, 2.069)
C12: at (-0.497, -0.303, 2.439)
O13: at (1.153, -1.943, 1.857)
C14: at (0.614, 1.296, -1.094)
C15: at (-0.709, 1.673, -1.245)
H16: at (-4.068, -0.401, -0.658)
H17: at (-4.929, 0.761, -1.690)
H18: at (-3.856, -0.450, -2.426)
H19: at (-2.124, -1.417, -1.286)
H20: at (0.221, -2.055, -0.974)
H21: at (2.480, -1.496, -0.528)
H22: at (2.915, -0.376, -1.829)
H23: at (3.844, 0.628, 1.862)
H24: at (3.339, -1.045, 1.490)
H25: at (1.480, 1.171, 2.012)
H26: at (-0.979, 0.077, 1.537)
H27: at (-0.467, 0.495, 3.179)
H28: at (-1.067, -1.143, 2.819)
H29: at (1.385, 2.053, -1.034)
H30: at (-0.993, 2.713, -1.314)

Bonds of each atom but hydrogen, with their lengths:
C1: O2 1.414, H16 1.091, H17 1.085, H18 1.093
O2: C1 1.414, C3 1.361
C3: O2 1.361, C4 1.389, C15 1.397
C4: C3 1.389, C5 1.397, H19 1.079
C5: C4 1.397, C6 1.386, H20 1.083
C6: C5 1.386, C7 1.508, C14 1.399
C7: C6 1.508, O8 1.422, H21 1.094, H22 1.089
O8: C7 1.422, C9 1.408
C9: O8 1.408, N10 1.438, H23 1.086, H24 1.089
N10: C9 1.438, C11 1.370, H25 1.006
C11: N10 1.370, C12 1.507, O13 1.217
C12: C11 1.507, H26 1.091, H27 1.089, H28 1.084
O13: C11 1.217
C14: C6 1.399, C15 1.384, H29 1.082
C15: C3 1.397, C14 1.384, H30 1.080

Double bond: C11=O13
Aromatic bonds: C3:C4, C3:C15, C4:C5, C5:C6, C6:C14, C14:C15

SMILES: COc1ccc(COCNC(C)=O)cc1

---

C1: at (-1.232, 1.131, 1.291)
C2: at (0.099, 1.227, 0.568)
C3: at (0.425, 0.003, -0.247)
S4: at (1.985, 0.023, -1.121)
N5: at (-0.364, -0.985, -0.309)
C6: at (0.026, -2.128, -1.113)
H7: at (-2.045, 0.979, 0.584)
H8: at (-1.239, 0.290, 1.980)
H9: at (-1.419, 2.045, 1.851)
H10: at (0.913, 1.382, 1.281)
H11: at (0.112, 2.090, -0.102)
H12: at (2.358, 1.231, -0.690)
H13: at (-0.754, -2.881, -1.071)
H14: at (0.178, -1.841, -2.157)
H15: at (0.957, -2.567, -0.745)

Bonds of each atom but hydrogen, with their lengths:
C1: C2 1.518, H7 1.088, H8 1.087, H9 1.088
C2: C1 1.518, C3 1.506, H10 1.093, H11 1.093
C3: C2 1.506, S4 1.788, N5 1.266
S4: C3 1.788, H12 1.336
N5: C3 1.266, C6 1.451
C6: N5 1.451, H13 1.085, H14 1.093, H15 1.093

Double bond: C3=N5

C3=N5 Z: S4 and C6 on the same side

SMILES: CC/C(S)=N/C

---

C1: at (-1.567, 0.951, -2.446)
C2: at (-0.302, 0.565, -1.839)
C3: at (0.712, 0.227, -1.273)
C4: at (1.913, -0.109, -0.586)
O5: at (3.064, 0.023, -1.290)
C6: at (2.004, -0.475, 0.711)
C7: at (0.887, -0.606, 1.637)
O8: at (1.055, -0.411, 2.836)
C9: at (-0.493, -1.028, 1.170)
C10: at (-1.561, 0.009, 1.479)
O11: at (-2.429, 0.300, 0.701)
O12: at (-1.492, 0.556, 2.695)
H13: at (-1.811, 0.294, -3.277)
H14: at (-2.350, 0.886, -1.693)
H15: at (-1.513, 1.973, -2.816)
H16: at (2.851, 0.354, -2.166)
H17: at (2.990, -0.561, 1.144)
H18: at (-0.546, -1.275, 0.120)
H19: at (-0.736, -1.915, 1.760)
H20: at (-0.679, 0.241, 3.133)

Bonds of each atom but hydrogen, with their lengths:
C1: C2 1.455, H13 1.087, H14 1.088, H15 1.088
C2: C1 1.455, C3 1.209
C3: C2 1.209, C4 1.424
C4: C3 1.424, O5 1.356, C6 1.351
O5: C4 1.356, H16 0.960
C6: C4 1.351, C7 1.457, H17 1.080
C7: C6 1.457, O8 1.226, C9 1.517
O8: C7 1.226
C9: C7 1.517, C10 1.520, H18 1.080, H19 1.093
C10: C9 1.520, O11 1.201, O12 1.335
O11: C10 1.201
O12: C10 1.335, H20 0.976

Double bonds: C4=C6, C7=O8, C10=O11
Triple bond: C2#C3

C4=C6 E: O5 and C7 on opposite sides

SMILES: CC#C/C(O)=C\C(=O)CC(=O)O

---

C1: at (-2.704, -1.941, 1.721)
C2: at (-2.759, -0.615, 1.815)
C3: at (-1.614, 0.253, 2.227)
O4: at (-0.459, -0.516, 2.505)
Si5: at (1.041, -0.044, 2.059)
C6: at (1.103, 0.205, 0.209)
C7: at (1.979, 1.133, -0.365)
C8: at (2.051, 1.301, -1.741)
C9: at (1.220, 0.532, -2.540)
N10: at (1.284, 0.705, -3.998)
O11: at (0.517, 0.041, -4.681)
O12: at (2.098, 1.503, -4.438)
C13: at (0.326, -0.388, -2.016)
C14: at (0.277, -0.547, -0.637)
H15: at (-1.795, -2.475, 1.957)
H16: at (-3.570, -2.512, 1.421)
H17: at (-3.678, -0.086, 1.590)
H18: at (-1.417, 0.983, 1.432)
H19: at (-1.886, 0.821, 3.121)
H20: at (1.938, -1.125, 2.493)
H21: at (1.441, 1.234, 2.687)
H22: at (2.612, 1.741, 0.268)
H23: at (2.724, 2.011, -2.198)
H24: at (-0.306, -0.957, -2.679)
H25: at (-0.422, -1.258, -0.215)

Bonds of each atom but hydrogen, with their lengths:
C1: C2 1.330, H15 1.080, H16 1.080
C2: C1 1.330, C3 1.495, H17 1.084
C3: C2 1.495, O4 1.415, H18 1.097, H19 1.094
O4: C3 1.415, Si5 1.635
Si5: O4 1.635, C6 1.868, H20 1.470, H21 1.479
C6: Si5 1.868, C7 1.399, C14 1.401
C7: C6 1.399, C8 1.388, H22 1.082
C8: C7 1.388, C9 1.386, H23 1.080
C9: C8 1.386, N10 1.470, C13 1.386
N10: C9 1.470, O11 1.223, O12 1.222
O11: N10 1.223
O12: N10 1.222
C13: C9 1.386, C14 1.389, H24 1.078
C14: C6 1.401, C13 1.389, H25 1.083

Double bonds: C1=C2, N10=O11
Aromatic bonds: C6:C7, C6:C14, C7:C8, C8:C9, C9:C13, C13:C14

SMILES: C=CCO[SiH2]c1ccc([N+](=O)[O-])cc1

---

C1: at (1.431, -1.557, 2.115)
N2: at (0.367, -0.587, 1.967)
C3: at (0.533, 0.671, 2.486)
C4: at (-0.155, 1.818, 2.293)
C5: at (-1.330, 2.073, 1.404)
O6: at (-2.555, 1.495, 1.882)
C7: at (-0.646, -0.913, 0.995)
C8: at (-0.247, -0.696, -0.449)
C9: at (-1.017, -1.271, -1.463)
C10: at (-0.700, -1.075, -2.797)
C11: at (0.407, -0.297, -3.105)
N12: at (0.759, -0.090, -4.514)
O13: at (1.739, 0.598, -4.758)
O14: at (0.052, -0.620, -5.359)
C15: at (1.193, 0.287, -2.126)
C16: at (0.856, 0.084, -0.793)
H17: at (1.005, -2.541, 2.313)
H18: at (2.064, -1.281, 2.953)
H19: at (2.053, -1.631, 1.218)
H20: at (1.355, 0.710, 3.192)
H21: at (0.182, 2.647, 2.901)
H22: at (-1.459, 3.150, 1.288)
H23: at (-1.192, 1.658, 0.406)
H24: at (-2.579, 1.639, 2.831)
H25: at (-0.899, -1.970, 1.123)
H26: at (-1.549, -0.346, 1.219)
H27: at (-1.876, -1.875, -1.203)
H28: at (-1.284, -1.510, -3.592)
H29: at (2.045, 0.884, -2.411)
H30: at (1.449, 0.543, -0.016)

Bonds of each atom but hydrogen, with their lengths:
C1: N2 1.447, H17 1.090, H18 1.086, H19 1.094
N2: C1 1.447, C3 1.371, C7 1.441
C3: N2 1.371, C4 1.351, H20 1.084
C4: C3 1.351, C5 1.495, H21 1.082
C5: C4 1.495, O6 1.436, H22 1.091, H23 1.090
O6: C5 1.436, H24 0.960
C7: N2 1.441, C8 1.514, H25 1.094, H26 1.090
C8: C7 1.514, C9 1.397, C16 1.394
C9: C8 1.397, C10 1.385, H27 1.082
C10: C9 1.385, C11 1.388, H28 1.078
C11: C10 1.388, N12 1.467, C15 1.385
N12: C11 1.467, O13 1.222, O14 1.223
O13: N12 1.222
O14: N12 1.223
C15: C11 1.385, C16 1.390, H29 1.079
C16: C8 1.394, C15 1.390, H30 1.080

Double bonds: C3=C4, N12=O13
Aromatic bonds: C8:C9, C8:C16, C9:C10, C10:C11, C11:C15, C15:C16

C3=C4 Z: N2 and C5 on the same side

SMILES: CN(/C=C\CO)Cc1ccc([N+](=O)[O-])cc1

---

O1: at (-3.011, -2.148, 4.033)
C2: at (-2.012, -1.814, 3.546)
C3: at (-0.877, -1.432, 2.987)
C4: at (-0.830, -0.842, 1.663)
C5: at (0.309, -0.435, 1.077)
C6: at (0.427, 0.164, -0.253)
C7: at (-0.657, 0.317, -1.128)
C8: at (-0.494, 0.893, -2.377)
C9: at (0.767, 1.325, -2.774)
Cl10: at (0.969, 2.043, -4.335)
C11: at (1.860, 1.185, -1.934)
C12: at (1.682, 0.605, -0.684)
H13: at (0.018, -1.587, 3.572)
H14: at (-1.777, -0.735, 1.148)
H15: at (1.238, -0.545, 1.624)
H16: at (-1.643, -0.018, -0.839)
H17: at (-1.334, 1.007, -3.046)
H18: at (2.834, 1.522, -2.254)
H19: at (2.534, 0.494, -0.027)

Bonds of each atom but hydrogen, with their lengths:
O1: C2 1.160
C2: O1 1.160, C3 1.322
C3: C2 1.322, C4 1.450, H13 1.080
C4: C3 1.450, C5 1.344, H14 1.083
C5: C4 1.344, C6 1.463, H15 1.084
C6: C5 1.463, C7 1.401, C12 1.398
C7: C6 1.401, C8 1.385, H16 1.081
C8: C7 1.385, C9 1.391, H17 1.080
C9: C8 1.391, Cl10 1.730, C11 1.386
Cl10: C9 1.730
C11: C9 1.386, C12 1.389, H18 1.079
C12: C6 1.398, C11 1.389, H19 1.082

Double bonds: O1=C2, C2=C3, C4=C5
Aromatic bonds: C6:C7, C6:C12, C7:C8, C8:C9, C9:C11, C11:C12

C4=C5 E: C3 and C6 on opposite sides

SMILES: O=C=C/C=C/c1ccc(Cl)cc1

---

C1: at (-0.419, 1.242, 3.443)
C2: at (-0.872, 0.902, 2.238)
C3: at (-0.123, 1.191, 0.985)
O4: at (0.059, -0.063, 0.298)
C5: at (0.666, -0.040, -0.881)
S6: at (1.265, 1.283, -1.622)
C7: at (0.726, -1.426, -1.470)
C8: at (0.003, -1.508, -2.799)
Cl9: at (-1.743, -1.189, -2.593)
H10: at (0.541, 1.724, 3.565)
H11: at (-0.999, 1.054, 4.334)
H12: at (-1.832, 0.416, 2.128)
H13: at (-0.672, 1.857, 0.319)
H14: at (0.853, 1.633, 1.183)
H15: at (1.774, -1.678, -1.641)
H16: at (0.301, -2.137, -0.764)
H17: at (0.092, -2.500, -3.230)
H18: at (0.380, -0.762, -3.492)

Bonds of each atom but hydrogen, with their lengths:
C1: C2 1.331, H10 1.081, H11 1.080
C2: C1 1.331, C3 1.488, H12 1.082
C3: C2 1.488, O4 1.441, H13 1.090, H14 1.090
O4: C3 1.441, C5 1.326
C5: O4 1.326, S6 1.630, C7 1.507
S6: C5 1.630
C7: C5 1.507, C8 1.515, H15 1.091, H16 1.088
C8: C7 1.515, Cl9 1.787, H17 1.085, H18 1.086
Cl9: C8 1.787

Double bonds: C1=C2, C5=S6

SMILES: C=CCOC(=S)CCCl